# Acidities (computed, gas phase, 298.15 K, ±3 kJ/mol)

## C#CBCC(C)=O

| ion formed | atom | deprotonation enthalpy (kJ/mol) |
| --- | --- | --- |
| C#CB[CH-]C(C)=O | C | 1391.5 |
| [C-]#CBCC(C)=O | C | 1498.5 |

## CC(NCC1CCc2sccc21)c1nn[nH]n1

| ion formed | atom | deprotonation enthalpy (kJ/mol) |
| --- | --- | --- |
| CC(NCC1CCc2sccc21)c1nn[n-]n1 | N | 1371.1 |
| CC([N-]CC1CCc2sccc21)c1nn[nH]n1 | N | 1572.9 |

## N#CC1(CNc2csnn2)CCC(C=O)C1

| ion formed | atom | deprotonation enthalpy (kJ/mol) |
| --- | --- | --- |
| N#CC1(CNc2csnn2)CC[C-](C=O)C1 | C | 1423.4 |
| N#CC1(C[N-]c2csnn2)CCC(C=O)C1 | N | 1447.8 |

## NNc1c(C=Nc2ccnnc2)ccc(N)c1C(=O)O

| ion formed | atom | deprotonation enthalpy (kJ/mol) |
| --- | --- | --- |
| NNc1c(C=Nc2ccnnc2)ccc(N)c1C(=O)[O-] | O | 1342.3 |
| [NH-]c1ccc(C=Nc2ccnnc2)c(NN)c1C(=O)O | N | 1362.1 |

## CC(C)C1CN(N)CCO1

| ion formed | atom | deprotonation enthalpy (kJ/mol) |
| --- | --- | --- |
| CC(C)C1CN([NH-])CCO1 | N | 1607.8 |